Proton affinities, computed (isolated molecules, 298.15 K, machine-learned potential, ±0.5 kcal/mol)

NC=CC=NC(N)=O

ion formed	atom	proton affinity (kcal/mol)
NC=CC=[NH+]C(N)=O	N	231.3
NC=CC=NC(N)=[OH+]	O	220.6
NC(=O)N=CC=C[NH3+]	N	204.8

NCC=CC=NB(O)O

ion formed	atom	proton affinity (kcal/mol)
NCC=CC=[NH+]B(O)O	N	236.6
[NH3+]CC=CC=NB(O)O	N	215.2
NCC=CC=NB(O)[OH2+]	O	190.5

NCC=CC=NC(=O)O

ion formed	atom	proton affinity (kcal/mol)
NCC=CC=[NH+]C(=O)O	N	224.5
[NH3+]CC=CC=NC(=O)O	N	213.1
NCC=CC=NC(O)=[OH+]	O	207.2

O=C(O)C=CC=NBr

ion formed	atom	proton affinity (kcal/mol)
O=C(O)C=CC=[NH+]Br	N	203.7
OC(=[OH+])C=CC=NBr	O	190.0

OB(O)N=CC=CCl

ion formed	atom	proton affinity (kcal/mol)
OB(O)[NH+]=CC=CCl	N	227.8
OB([OH2+])N=CC=CCl	O	186.6